Enthalpies of homolysis (computed, gas phase, 298.15 K, some bonds left out, from a machine-learned potential, ±2 kJ/mol)

CC(C)(C)c1cnsn1:

bond: radicals formed, enthalpy of homolysis (kJ/mol)
- C-H: CC(C)(C)c1[c]nsn1 + hydrogen atom ([H]), 468
- C-H: [CH2]C(C)(C)c1cnsn1 + hydrogen atom ([H]), 431
- C-C: tert-butyl radical (C[C](C)C) + [c]1cnsn1, 428
- C-C: methyl radical ([CH3]) + C[C](C)c1cnsn1, 318

COC(=O)c1ccc(OS(C)(=O)=O)o1:

- C-H: COC(=O)c1c[c]c(OS(C)(=O)=O)o1 + hydrogen atom ([H]), 511
- C-H: COC(=O)c1[c]cc(OS(C)(=O)=O)o1 + hydrogen atom ([H]), 506
- C-C: CO[C]=O + CS(=O)(=O)Oc1cc[c]o1, 482
- C-O: COC(=O)c1cc[c]o1 + CS([O])(=O)=O, 444
- C-H: [CH2]S(=O)(=O)Oc1ccc(C(=O)OC)o1 + hydrogen atom ([H]), 440
- C-O: methoxy radical (C[O]) + CS(=O)(=O)Oc1ccc([C]=O)o1, 418
- C-H: [CH2]OC(=O)c1ccc(OS(C)(=O)=O)o1 + hydrogen atom ([H]), 416
- C-O: methyl radical ([CH3]) + CS(=O)(=O)Oc1ccc(C([O])=O)o1, 375
- C-S: COC(=O)c1ccc(O[S](=O)=O)o1 + methyl radical ([CH3]), 334
- O-S: COC(=O)c1ccc([O])o1 + C[S](=O)=O, 161

CC(C)N1CCOC(C(N)=O)C1:

- N-H: CC(C)N1CCOC(C([NH])=O)C1 + hydrogen atom ([H]), 486
- C-N: CC(C)N1CCOC([C]=O)C1 + amino radical ([NH2]), 427
- C-H: [CH2]C(C)N1CCOC(C(N)=O)C1 + hydrogen atom ([H]), 424
- C-H: CC(C)N1C[CH]OC(C(N)=O)C1 + hydrogen atom ([H]), 408
- C-H: C[C](C)N1CCOC(C(N)=O)C1 + hydrogen atom ([H]), 386
- C-H: CC(C)N1[CH]C(C(N)=O)OCC1 + hydrogen atom ([H]), 385
- C-H: CC(C)N1[CH]COC(C(N)=O)C1 + hydrogen atom ([H]), 383
- C-C: CC(C)N1C[CH]OCC1 + N[C]=O, 365
- C-C: methyl radical ([CH3]) + C[CH]N1CCOC(C(N)=O)C1, 341
- C-N: isopropyl radical (C[CH]C) + NC(=O)C1C[N]CCO1, 332